**Electron affinities of radicals, computed (isolated molecules, 298.15 K, machine-learned potential, ±2 kJ/mol)**

radical: anion, electron affinity (kJ/mol)
CS(=O)(=O)N1CC[C](C#N)CC1=O: CS(=O)(=O)N1CC[C-](C#N)CC1=O, 197.6
CS(=O)(=O)N1CC[C](C(=O)O)CC1=O: CS(=O)(=O)N1CC[C-](C(=O)O)CC1=O, 216.9
CS(=O)(=O)N1CCC(C(=O)O)[CH]C1=O: CS(=O)(=O)N1CCC(C(=O)O)[CH-]C1=O, 244.8
[CH2]S(=O)(=O)N1CCC(C(=O)O)CC1=O: [CH2-]S(=O)(=O)N1CCC(C(=O)O)CC1=O, 251.7
CS(=O)(=O)[C]1CCN([N+](=O)[O-])C(=O)C1: CS(=O)(=O)[C-]1CCN([N+](=O)[O-])C(=O)C1, 258.7
[CH2]S(=O)(=O)N1CCC(Br)CC1=O: [CH2-]S(=O)(=O)N1CCC(Br)CC1=O, 263.9
CS(=O)(=O)N1CCC(C#N)[CH]C1=O: CS(=O)(=O)N1CCC(C#N)[CH-]C1=O, 268.4
[CH2]S(=O)(=O)N1CCC(C#N)CC1=O: [CH2-]S(=O)(=O)N1CCC(C#N)CC1=O, 272.6
[CH2]S(=O)(=O)C1CCN([N+](=O)[O-])C(=O)C1: [CH2-]S(=O)(=O)C1CCN([N+](=O)[O-])C(=O)C1, 287.8
CS(=O)(=O)C1[CH]C(=O)N([N+](=O)[O-])CC1: CS(=O)(=O)C1[CH-]C(=O)N([N+](=O)[O-])CC1, 295.9
CS(=O)(=O)N1CCC(C([O])=O)CC1=O: CS(=O)(=O)N1CCC(C(=O)[O-])CC1=O, 411.6